Computed conformers (isolated molecules, atoms numbered as in the SMILES, hydrogens last, machine-learned potential, ±0.4 kJ/mol)

N#CCc1ccc(CCO)o1

conformer  shape                                                                       ΔE (kJ/mol)
1          C2-C3-C4-C5 1°; C6-C7-C8-C9 119°; C7-C8-C9-O10 71°; C8-C9-O10-H20 -53°      0.00
2          C2-C3-C4-C5 119°; C6-C7-C8-C9 -117°; C7-C8-C9-O10 -72°; C8-C9-O10-H20 61°   1.39
3          C2-C3-C4-C5 -1°; C6-C7-C8-C9 -112°; C7-C8-C9-O10 179°; C8-C9-O10-H20 69°    3.65
4          C2-C3-C4-C5 0°; C6-C7-C8-C9 -112°; C7-C8-C9-O10 -175°; C8-C9-O10-H20 -69°   3.79
5          C2-C3-C4-C5 -117°; C6-C7-C8-C9 -109°; C7-C8-C9-O10 179°; C8-C9-O10-H20 70°  5.70

NS(=O)(=O)c1nnnn1/C=C\[C@@H]1CC[C@@H](CO[C@@H]2CCNC2)NC1

conformer  shape                                                                                                                                               ΔE (kJ/mol)
1          H25-N1-S2-O3 -51°; N1-S2-C5-N6 -28°; N8-N9-C10-C11 -129°; C10-C11-C12-C13 173°; C14-C15-C16-O17 -57°; C11 on C12 equatorial; C16 on C15 equatorial  0.00
2          H25-N1-S2-O3 10°; N1-S2-C5-N6 98°; N8-N9-C10-C11 -40°; C10-C11-C12-C13 -137°; C14-C15-C16-O17 -56°; C11 on C12 equatorial; C16 on C15 equatorial    0.37
3          H25-N1-S2-O3 46°; N1-S2-C5-N6 -8°; N8-N9-C10-C11 -31°; C10-C11-C12-C13 -145°; C14-C15-C16-O17 -176°                                                 7.26
4          H25-N1-S2-O3 -48°; N1-S2-C5-N6 -8°; N8-N9-C10-C11 -36°; C10-C11-C12-C13 -143°; C14-C15-C16-O17 -167°                                                13.34
5          H25-N1-S2-O3 144°; N1-S2-C5-N6 90°; N8-N9-C10-C11 -36°; C10-C11-C12-C13 -142°; C14-C15-C16-O17 -55°                                                 20.81

Clc1cccc(/C=C/CCc2ccccc2)c1

conformer  shape                                                                        ΔE (kJ/mol)
1          C5-C6-C7-C8 155°; C7-C8-C9-C10 98°; C8-C9-C10-C11 -66°; C9-C10-C11-C12 93°   0.00
2          C5-C6-C7-C8 -24°; C7-C8-C9-C10 98°; C8-C9-C10-C11 -65°; C9-C10-C11-C12 -81°  0.20
3          C5-C6-C7-C8 168°; C7-C8-C9-C10 117°; C8-C9-C10-C11 62°; C9-C10-C11-C12 78°   0.21
4          C5-C6-C7-C8 -10°; C7-C8-C9-C10 116°; C8-C9-C10-C11 62°; C9-C10-C11-C12 78°   0.33
5          C5-C6-C7-C8 20°; C7-C8-C9-C10 123°; C8-C9-C10-C11 63°; C9-C10-C11-C12 75°    0.74

Clc1cccc(/C=C\CCc2ccccc2)c1

conformer  shape                                                                       ΔE (kJ/mol)
1          C5-C6-C7-C8 -54°; C7-C8-C9-C10 -97°; C8-C9-C10-C11 68°; C9-C10-C11-C12 75°  0.00
2          C5-C6-C7-C8 -55°; C7-C8-C9-C10 -99°; C8-C9-C10-C11 67°; C9-C10-C11-C12 75°  0.03
3          C5-C6-C7-C8 128°; C7-C8-C9-C10 -98°; C8-C9-C10-C11 68°; C9-C10-C11-C12 74°  2.61
4          C5-C6-C7-C8 84°; C7-C8-C9-C10 111°; C8-C9-C10-C11 -66°; C9-C10-C11-C12 96°  2.85

O=C1N[C@@H](C2CCC2)[C@@H]1c1ccncc1

conformer  shape                                 ΔE (kJ/mol)
1          N3-C4-C5-C6 49°; C4-C9-C10-C11 55°    0.00
2          N3-C4-C5-C6 -74°; C4-C9-C10-C11 44°   0.16
3          N3-C4-C5-C6 179°; C4-C9-C10-C11 81°   0.23
4          N3-C4-C5-C6 -77°; C4-C9-C10-C11 126°  1.27
5          N3-C4-C5-C6 54°; C4-C9-C10-C11 40°    2.33

O=CC/C=C/C(=O)CO

conformer  shape                                                                                                                       ΔE (kJ/mol)
1          O1-C2-C3-C4 3°; C2-C3-C4-C5 128°; C4-C5-C6-O7 180°; C5-C6-C8-O9 180°; C6-C8-O9-H17 0°; hydrogen bond O9-H···O7 1.99 Å       0.00
2          O1-C2-C3-C4 -118°; C2-C3-C4-C5 -109°; C4-C5-C6-O7 -1°; C5-C6-C8-O9 -179°; C6-C8-O9-H17 -1°; hydrogen bond O9-H···O7 2.03 Å  3.51
3          O1-C2-C3-C4 111°; C2-C3-C4-C5 111°; C4-C5-C6-O7 -179°; C5-C6-C8-O9 -179°; C6-C8-O9-H17 -1°; hydrogen bond O9-H···O7 2.00 Å  3.79
4          O1-C2-C3-C4 -1°; C2-C3-C4-C5 3°; C4-C5-C6-O7 2°; C5-C6-C8-O9 -180°; C6-C8-O9-H17 0°; hydrogen bond O9-H···O7 2.02 Å         4.15

17
O=CC/C=C/C(=O)CO conformer 1, 0.00 kJ/mol
O 2.1864 2.1986 0.5403
C 2.1025 1.5891 1.5764
C 1.0732 0.5179 1.8435
C 0.2154 0.2306 0.6589
C 0.0092 -0.9962 0.1718
C -0.8311 -1.2732 -1.0055
O -0.9812 -2.4106 -1.4132
C -1.5223 -0.1364 -1.7339
O -2.2596 -0.6200 -2.8178
H 2.7907 1.7999 2.4129
H 1.5856 -0.3792 2.1974
H 0.4681 0.8736 2.6854
H -0.2387 1.0889 0.1796
H 0.4672 -1.8686 0.6220
H -2.1765 0.3856 -1.0290
H -0.7653 0.5775 -2.0720
H -2.1237 -1.5775 -2.8168

17
O=CC/C=C/C(=O)CO conformer 2, 3.51 kJ/mol
O 3.3180 1.6528 -2.1031
C 2.4770 1.5979 -1.2434
C 2.2961 0.4183 -0.3102
C 0.9420 -0.1868 -0.4990
C -0.0519 -0.1051 0.3897
C -1.3719 -0.7176 0.1225
O -1.6409 -1.3045 -0.9075
C -2.4148 -0.5940 1.2072
O -3.6047 -1.2253 0.8481
H 1.7648 2.4286 -1.0921
H 3.0839 -0.3019 -0.5245
H 2.4025 0.7800 0.7147
H 0.7484 -0.7052 -1.4318
H 0.0854 0.3971 1.3406
H -2.0033 -1.0269 2.1261
H -2.5781 0.4725 1.4012
H -3.4527 -1.5797 -0.0384

17
O=CC/C=C/C(=O)CO conformer 3, 3.79 kJ/mol
O 1.2806 3.3624 -1.5301
C 1.6037 2.3287 -1.0039
C 1.1276 1.8955 0.3672
C 0.2080 0.7220 0.2291
C 0.5139 -0.5185 0.6236
C -0.3836 -1.6766 0.4617
O -0.0523 -2.7802 0.8538
C -1.7371 -1.5081 -0.2017
O -2.4256 -2.7227 -0.2384
H 2.2659 1.6114 -1.5201
H 1.9957 1.6161 0.9661
H 0.6184 2.7404 0.8285
H -0.7454 0.9183 -0.2490
H 1.4592 -0.7375 1.1053
H -1.5840 -1.1222 -1.2144
H -2.3112 -0.7594 0.3524
H -1.8341 -3.3697 0.1698

17
O=CC/C=C/C(=O)CO conformer 4, 4.15 kJ/mol
O -0.9734 2.1126 1.7159
C -1.3339 2.5954 0.6715
C -1.1461 2.0063 -0.6996
C -0.4291 0.7080 -0.8678
C 0.0593 -0.0972 0.0802
C 0.7367 -1.3545 -0.3071
O 0.9118 -1.7038 -1.4597
C 1.2251 -2.2333 0.8187
O 1.8527 -3.3832 0.3377
H -1.8602 3.5672 0.6618
H -2.1463 1.9319 -1.1431
H -0.6544 2.7775 -1.3036
H -0.2966 0.3844 -1.8952
H -0.0228 0.1371 1.1307
H 1.9083 -1.6430 1.4393
H 0.3639 -2.4883 1.4464
H 1.8049 -3.3172 -0.6259